**Computed conformers (gas phase, atoms numbered as in the SMILES, hydrogens last, ±0.1 kcal/mol)**

O/N=C/c1n[nH]cc1F

conformer: shape | energy above the lowest (kcal/mol)
1: H10-O1-N2-C3 180°; N2-C3-C4-N5 180° | 0.00
2: H10-O1-N2-C3 180°; N2-C3-C4-N5 0° | 2.12

O/N=C/c1nc(/C(O)=C/OC(F)(F)F)ns1

1: H17-O1-N2-C3 -180°; N2-C3-C4-N5 -178°; N5-C6-C7-O8 179°; C6-C7-O8-H19 0°; C7-C9-O10-C11 168°; hydrogen bond O8-H···N15 2.13 Å | 0.00
2: H17-O1-N2-C3 180°; N2-C3-C4-N5 179°; N5-C6-C7-O8 2°; C6-C7-O8-H19 -1°; C7-C9-O10-C11 -162°; hydrogen bond O8-H···N5 2.10 Å | 1.55
3: H17-O1-N2-C3 -180°; N2-C3-C4-N5 -180°; N5-C6-C7-O8 -180°; C6-C7-O8-H19 180°; C7-C9-O10-C11 180° | 2.16
4: H17-O1-N2-C3 -180°; N2-C3-C4-N5 180°; N5-C6-C7-O8 180°; C6-C7-O8-H19 0°; C7-C9-O10-C11 1°; hydrogen bond O8-H···N15 2.07 Å | 3.32
5: H17-O1-N2-C3 180°; N2-C3-C4-N5 1°; N5-C6-C7-O8 -179°; C6-C7-O8-H19 -1°; C7-C9-O10-C11 -168°; hydrogen bond O8-H···N15 2.14 Å | 3.61

O/N=C/c1nc(CCCc2cc3ccccc3o2)co1

1: H21-O1-N2-C3 -180°; N2-C3-C4-N5 180°; N5-C6-C7-C8 -73°; C6-C7-C8-C9 67°; C7-C8-C9-C10 61° | 0.00
2: H21-O1-N2-C3 -180°; N2-C3-C4-N5 -179°; N5-C6-C7-C8 -63°; C6-C7-C8-C9 176°; C7-C8-C9-C10 59° | 0.16
3: H21-O1-N2-C3 -180°; N2-C3-C4-N5 -179°; N5-C6-C7-C8 59°; C6-C7-C8-C9 179°; C7-C8-C9-C10 59° | 0.68
4: H21-O1-N2-C3 180°; N2-C3-C4-N5 0°; N5-C6-C7-C8 -58°; C6-C7-C8-C9 -60°; C7-C8-C9-C10 -56° | 0.94

O/N=C\c1nc(CCCc2cc3ccccc3o2)co1

1: H21-O1-N2-C3 1°; N2-C3-C4-N5 0°; N5-C6-C7-C8 -85°; C6-C7-C8-C9 61°; C7-C8-C9-C10 -76°; hydrogen bond O1-H···N5 1.82 Å | 0.00
2: H21-O1-N2-C3 0°; N2-C3-C4-N5 0°; N5-C6-C7-C8 -62°; C6-C7-C8-C9 180°; C7-C8-C9-C10 -61°; hydrogen bond O1-H···N5 1.81 Å | 0.49
3: H21-O1-N2-C3 -1°; N2-C3-C4-N5 0°; N5-C6-C7-C8 -74°; C6-C7-C8-C9 68°; C7-C8-C9-C10 178°; hydrogen bond O1-H···N5 1.81 Å | 1.14
4: H21-O1-N2-C3 0°; N2-C3-C4-N5 0°; N5-C6-C7-C8 -80°; C6-C7-C8-C9 64°; C7-C8-C9-C10 179°; hydrogen bond O1-H···N5 1.81 Å | 1.33
5: H21-O1-N2-C3 180°; N2-C3-C4-N5 179°; N5-C6-C7-C8 -57°; C6-C7-C8-C9 -59°; C7-C8-C9-C10 -56° | 1.73